Geometry and vibrations of C[C@]1(/C(Br)=C(\O)n2cncn2)C[C@H]1Oc1c(S)ccnc1F, C13H12BrFN4O2S (calculated, gas phase, Å, at the energy minimum):

34
C13H12BrFN4O2S
C 1.7243 0.5681 2.9289
C 1.5517 0.3334 1.4447
C 0.4418 -0.5665 1.0554
Br -1.2516 -0.0656 1.7609
C 0.5549 -1.6827 0.3177
O 1.7495 -2.1860 -0.0467
N -0.5201 -2.4606 -0.1768
C -1.7668 -2.1512 -0.6030
N -2.3378 -3.2007 -1.1527
C -1.3738 -4.1541 -1.0603
N -0.2543 -3.7586 -0.4920
C 2.8205 0.3972 0.6200
C 1.8653 1.5318 0.5610
O 1.2466 1.6534 -0.6984
C -0.0822 1.9350 -0.7554
C -0.8347 1.2728 -1.7210
S 0.0086 0.1106 -2.7283
C -2.1987 1.5590 -1.8150
C -2.7422 2.4899 -0.9493
N -2.0219 3.1518 -0.0337
C -0.7502 2.8750 0.0297
F -0.0399 3.5493 0.9382
H 0.8167 0.9652 3.3791
H 2.5295 1.2813 3.1015
H 1.9833 -0.3645 3.4302
H 1.5724 -3.0704 -0.4067
H -2.1948 -1.1722 -0.4978
H -1.4976 -5.1601 -1.4196
H 2.8738 -0.2043 -0.2720
H 3.7451 0.5167 1.1648
H 2.0806 2.4723 1.0457
H -1.0803 -0.2580 -3.4134
H -2.8218 1.0636 -2.5459
H -3.7955 2.7291 -0.9896

Harmonic vibrations (cm^-1): 21, 40, 53, 57, 70, 75, 97, 120, 136, 166, 189, 198, 213, 227, 241, 254, 282, 291, 311, 314, 371, 377, 418, 423, 431, 455, 513, 529, 538, 556, 566, 595, 606, 650, 669, 684, 688, 764, 782, 791, 830, 843, 864, 885, 909, 912, 936, 965, 970, 971, 981, 1004, 1019, 1060, 1083, 1113, 1124, 1128, 1156, 1166, 1190, 1217, 1246, 1258, 1267, 1279, 1295, 1324, 1327, 1355, 1383, 1396, 1412, 1420, 1455, 1476, 1489, 1495, 1498, 1510, 1547, 1609, 1630, 1749, 2704, 3040, 3116, 3129, 3158, 3189, 3191, 3205, 3264, 3275, 3296, 3650
Zero-point energy: 638.3 kJ/mol
Entropy at 298.15 K (vibrations below 60 cm^-1 counted as 60): 617.2 J/(mol K)
Rotational constants (GHz): 0.312, 0.224, 0.197